## Calculated effects of one substituent (gas phase, 298.15 K, machine-learned potential, ±0.5 kcal/mol)

### Addition of methanol to the carbonyl group with CO

substituent	molecule	product	reaction enthalpy (kcal/mol)
phenyl	O=C1CCC(c2ccccc2)CC1	COC1(O)CCC(c2ccccc2)CC1	-10.7
acetamido	CC(=O)NC1CCC(=O)CC1	COC1(O)CCC(NC(C)=O)CC1	-10.9
isopropyl	CC(C)C1CCC(=O)CC1	COC1(O)CCC(C(C)C)CC1	-10.8
chloro	O=C1CCC(Cl)CC1	COC1(O)CCC(Cl)CC1	-11.3
methyl	CC1CCC(=O)CC1	COC1(O)CCC(C)CC1	-10.7
methoxycarbonyl	COC(=O)C1CCC(=O)CC1	COC(=O)C1CCC(O)(OC)CC1	-10.7
dimethylamino	CN(C)C1CCC(=O)CC1	COC1(O)CCC(N(C)C)CC1	-10.6
trifluoromethyl	O=C1CCC(C(F)(F)F)CC1	COC1(O)CCC(C(F)(F)F)CC1	-11.8
vinyl	C=CC1CCC(=O)CC1	C=CC1CCC(O)(OC)CC1	-10.5
tert-butyl	CC(C)(C)C1CCC(=O)CC1	COC1(O)CCC(C(C)(C)C)CC1	-10.8
nitro	O=C1CCC([N+](=O)[O-])CC1	COC1(O)CCC([N+](=O)[O-])CC1	-12.3
benzyl	O=C1CCC(Cc2ccccc2)CC1	COC1(O)CCC(Cc2ccccc2)CC1	-10.9

### Deprotonation enthalpy

substituent	molecule	product	deprotonation enthalpy (kcal/mol)
acetyl	acetylcyclopentane (CC(=O)C1CCCC1)	CC(=O)[C-]1CCCC1	368.2
methoxycarbonyl	methoxycarbonylcyclopentane (COC(=O)C1CCCC1)	COC(=O)[C-]1CCCC1	372.1
methylsulfonyl	methylsulfonylcyclopentane (CS(=O)(=O)C1CCCC1)	CS(=O)(=O)[C-]1CCCC1	371.6
formyl	formylcyclopentane (O=CC1CCCC1)	O=C[C-]1CCCC1	365.5
nitro	nitrocyclopentane (O=[N+]([O-])C1CCCC1)	O=[N+]([O-])[C-]1CCCC1	355.5
carbamoyl	carbamoylcyclopentane (NC(=O)C1CCCC1)	NC(=O)[C-]1CCCC1	374.9
carboxy	carboxycyclopentane (O=C(O)C1CCCC1)	O=C(O)[C-]1CCCC1	369.2
cyano	cyanocyclopentane (N#CC1CCCC1)	N#C[C-]1CCCC1	376.2

substituent	molecule	product	deprotonation enthalpy (kcal/mol)
fluoromethyl	CNC(=O)C(N)CF	CNC(=O)C([NH-])CF	374.9
tert-butyl	CNC(=O)C(N)C(C)(C)C	CNC(=O)C([NH-])C(C)(C)C	375.8
4-chlorophenyl	CNC(=O)C(N)c1ccc(Cl)cc1	CNC(=O)C([NH-])c1ccc(Cl)cc1	369.0
2-furyl	CNC(=O)C(N)c1ccco1	CNC(=O)C([NH-])c1ccco1	375.0
dimethylamino	CNC(=O)C(N)N(C)C	CNC(=O)C([NH-])N(C)C	377.9
silyl	CNC(=O)C(N)[SiH3]	CNC(=O)C([NH-])[SiH3]	372.7
cyano	CNC(=O)C(N)C#N	CNC(=O)C([NH-])C#N	362.8
hydroxymethyl	CNC(=O)C(N)CO	CNC(=O)C([NH-])CO	372.6
formyl	CNC(=O)C(N)C=O	CNC(=O)C([NH-])C=O	372.8
H	CNC(=O)CN	CNC(=O)C[NH-]	380.4
vinyl	C=CC(N)C(=O)NC	C=CC([NH-])C(=O)NC	376.3
methoxymethyl	CNC(=O)C(N)COC	CNC(=O)C([NH-])COC	378.5